**Bond lengths and angles of C=CCCC(=O)/N=C\[S@](C)=O (calculated, isolated molecules, atoms numbered as in the SMILES, hydrogens last)**

bond: length (Å)
C1=C2: 1.332
C2-C3: 1.498
C3-C4: 1.532
C4-C5: 1.504
C5=O6: 1.209
C5-N7: 1.420
N7=C8: 1.263
C8-S9: 1.822
S9-C10: 1.801
S9=O11: 1.481

angle: value (degrees)
C1-C2-C3: 124.2
C2-C3-C4: 112.0
C3-C4-C5: 113.2
C4-C5-O6: 124.6
C4-C5-N7: 113.8
O6-C5-N7: 121.4
C5-N7-C8: 118.4
N7-C8-S9: 127.9
C8-S9-C10: 93.6
C8-S9-O11: 103.2
C10-S9-O11: 107.2